## Proton affinities of NC(=O)c1nccc(C=O)n1, computed (isolated molecules, 298.15 K, from a machine-learned potential, ±2 kJ/mol)

ion formed	atom	proton affinity (kJ/mol)
NC(=O)c1nc(C=O)cc[nH+]1	N	897.3
NC(=O)c1nccc(C=O)[nH+]1	N	897.2
NC(=[OH+])c1nccc(C=O)n1	O	896.6
NC(=O)c1nccc(C=[OH+])n1	O	800.7